**Computed dissociation curves (isolated molecules, molecules kept rigid in the shapes that they have in contact, zero with the same shapes far apart, from a machine-learned potential, ±0.004 eV)**

**COCOC[SiH3] and acetone, CC(C)=O, Si···O**

distance (Å): energy (eV)
2.91: -0.168
3.11: -0.249
3.31: -0.269
3.51: -0.257
3.71: -0.229
4.01: -0.180
4.31: -0.134
4.81: -0.076
5.31: -0.040
6.31: -0.007
7.31: 0.001
9.31: 0.003

**dimethyl disulfide, CSSC and chlorine, ClCl, S···Cl**

2.53: -0.097
2.73: -0.188
2.93: -0.209
3.13: -0.197
3.33: -0.172
3.63: -0.130
3.93: -0.094
4.43: -0.053
4.93: -0.030
5.93: -0.009
6.93: -0.003
8.93: -0.001

**CSCCCl and benzonitrile, N#Cc1ccccc1, S···C**

3.49: -0.145
3.69: -0.218
3.89: -0.236
4.09: -0.225
4.29: -0.202
4.59: -0.163
4.89: -0.128
5.39: -0.084
5.89: -0.056
6.89: -0.027
7.89: -0.014
9.89: -0.006

**O=C=CC[SiH3] and OC=O, O···H**

1.53: -0.088
1.73: -0.254
1.93: -0.289
2.13: -0.271
2.33: -0.234
2.63: -0.177
2.93: -0.131
3.43: -0.080
3.93: -0.051
4.93: -0.023
5.93: -0.012
7.93: -0.005